Conformers of OC[C@@]1(NC/C=N/O)CC[C@H](OC(F)(F)F)[C@H]1NCn1cnnn1 (computed, isolated molecules, atoms numbered as in the SMILES, hydrogens last, ±0.004 eV)

conformer,shape,relative energy (eV)
1,H25-O1-C2-C3 -41°; O1-C2-C3-N4 60°; C2-C3-N4-C5 58°; C3-N4-C5-C6 150°; N4-C5-C6-N7 -15°; hydrogen bond O1-H···N24 2.20 Å; hydrogen bond N4-H···N7 2.18 Å; hydrogen bond N18-H···O1 2.07 Å,0.000
2,H25-O1-C2-C3 -73°; O1-C2-C3-N4 166°; C2-C3-N4-C5 59°; C3-N4-C5-C6 170°; N4-C5-C6-N7 122°; hydrogen bond O1-H···N18 2.18 Å,0.036
3,H25-O1-C2-C3 -41°; O1-C2-C3-N4 51°; C2-C3-N4-C5 94°; C3-N4-C5-C6 -73°; N4-C5-C6-N7 123°; hydrogen bond O1-H···N4 2.19 Å; hydrogen bond N18-H···O1 2.16 Å,0.153
4,H25-O1-C2-C3 168°; O1-C2-C3-N4 165°; C2-C3-N4-C5 53°; C3-N4-C5-C6 56°; N4-C5-C6-N7 -117°,0.160
5,H25-O1-C2-C3 82°; O1-C2-C3-N4 -176°; C2-C3-N4-C5 -175°; C3-N4-C5-C6 179°; N4-C5-C6-N7 123°; hydrogen bond N18-H···O1 1.99 Å,0.190